Electron affinities of radicals (calculated, isolated molecules, 298.15 K, machine-learned potential, ±1.8 kJ/mol):

radical: anion | electron affinity (kJ/mol)
C=COCC=CC[NH]: C=COCC=CC[NH-] | 102
C=COCC=C[NH]: C=COCC=C[NH-] | 167
[CH2]S(=O)C=CCOC=C: C=COCC=CS([CH2-])=O | 189
[CH2]C(=O)OC=CN: [CH2-]C(=O)OC=CN | 194
CC(=O)OC=C[NH]: CC(=O)OC=C[NH-] | 140
CC(C)(C)C=C[NH]: CC(C)(C)C=C[NH-] | 120
COCC=C[NH]: COCC=C[NH-] | 145